# Electron affinities of radicals (calculated, isolated molecules, 298.15 K, ±2 kJ/mol)

{"radical": "C=C[CH]C(=O)NCO", "anion": "C=C[CH-]C(=O)NCO", "electron_affinity_kj_per_mol": 179.6}
{"radical": "C=CCC(=O)[N]CO", "anion": "C=CCC(=O)[N-]CO", "electron_affinity_kj_per_mol": 301.4}
{"radical": "C=CCC(=O)NC[O]", "anion": "C=CCC(=O)NC[O-]", "electron_affinity_kj_per_mol": 248.5}
{"radical": "[C]#Cc1cocc1O", "anion": "[C-]#Cc1cocc1O", "electron_affinity_kj_per_mol": 329.0}
{"radical": "C#Cc1cocc1[O]", "anion": "C#Cc1cocc1[O-]", "electron_affinity_kj_per_mol": 202.9}
{"radical": "C=CC(=O)[CH]C#N", "anion": "C=CC(=O)[CH-]C#N", "electron_affinity_kj_per_mol": 289.2}
{"radical": "COC(=O)N1CC[C](S(C)(=O)=O)CC1=O", "anion": "COC(=O)N1CC[C-](S(C)(=O)=O)CC1=O", "electron_affinity_kj_per_mol": 221.1}
{"radical": "[CH2]S(=O)(=O)C1CCN(C(=O)OC)C(=O)C1", "anion": "[CH2-]S(=O)(=O)C1CCN(C(=O)OC)C(=O)C1", "electron_affinity_kj_per_mol": 263.6}
{"radical": "COC(=O)N1CCC(S(C)(=O)=O)[CH]C1=O", "anion": "COC(=O)N1CCC(S(C)(=O)=O)[CH-]C1=O", "electron_affinity_kj_per_mol": 261.6}
{"radical": "[C]#CCC=CCOC=C", "anion": "[C-]#CCC=CCOC=C", "electron_affinity_kj_per_mol": 293.4}
{"radical": "[NH]C(=O)COC(=O)C(O)Br", "anion": "[NH-]C(=O)COC(=O)C(O)Br", "electron_affinity_kj_per_mol": 344.0}
{"radical": "NC(=O)[CH]OC(=O)C(O)Br", "anion": "NC(=O)[CH-]OC(=O)C(O)Br", "electron_affinity_kj_per_mol": 206.2}
{"radical": "NC(=O)COC(=O)[C](O)Br", "anion": "NC(=O)COC(=O)[C-](O)Br", "electron_affinity_kj_per_mol": 211.0}
{"radical": "[CH2]C(=O)Oc1ccc(Br)c([N+](=O)[O-])c1", "anion": "[CH2-]C(=O)Oc1ccc(Br)c([N+](=O)[O-])c1", "electron_affinity_kj_per_mol": 263.8}
{"radical": "[CH2]C(=O)Oc1ccc2nc(C(=O)OC)[nH]c2c1", "anion": "[CH2-]C(=O)Oc1ccc2nc(C(=O)OC)[nH]c2c1", "electron_affinity_kj_per_mol": 230.9}
{"radical": "COC(=O)C1=Nc2ccc(OC(C)=O)cc2[N]1", "anion": "COC(=O)c1nc2ccc(OC(C)=O)cc2[n-]1", "electron_affinity_kj_per_mol": 354.3}